Geometry and vibrations of NC(=O)/C=C\C(=O)CC(F)F, C6H7F2NO2, computed (gas phase, Å, at the energy minimum)

Vibrational wavenumbers, cm⁻¹: 8, 44, 52, 95, 108, 239, 261, 276, 290, 382, 436, 477, 528, 548, 571, 594, 652, 740, 758, 838, 845, 911, 958, 1032, 1056, 1084, 1146, 1151, 1161, 1243, 1264, 1338, 1396, 1403, 1436, 1454, 1465, 1634, 1659, 1736, 1752, 3056, 3108, 3136, 3157, 3188, 3503, 3699
Zero-point energy: 346 kJ/mol
Entropy at 298.15 K (vibrations below 60 cm^-1 counted as 60): 440.9 J/(mol K)
Rotational constants (GHz): 3.343, 0.425, 0.397

18
C6H7F2NO2
N -1.0197 1.6723 2.0572
C -0.3902 0.7391 2.7917
O -0.2562 0.8087 4.0042
C 0.1844 -0.4688 2.1110
C 0.3351 -0.8543 0.8309
C -0.0537 -0.1993 -0.4395
O -0.7361 0.8045 -0.5364
C 0.4370 -0.9103 -1.6820
C 0.2543 -0.0890 -2.9298
F 0.5260 -0.8623 -4.0142
F 1.1456 0.9335 -2.9337
H -1.0966 1.5843 1.0549
H -1.3817 2.4700 2.5467
H 0.5783 -1.1409 2.8625
H 0.8422 -1.8008 0.6839
H 1.4911 -1.1709 -1.5816
H -0.1179 -1.8458 -1.7828
H -0.7419 0.3298 -3.0432